Conformers of C[S@](=O)[C@@H]1C(=O)NC(=O)[C@H]1c1ccncc1, computed (isolated molecules, atoms numbered as in the SMILES, hydrogens last, from a machine-learned potential, ±0.1 kcal/mol):

| conformer | shape | relative energy (kcal/mol) |
| --- | --- | --- |
| 1 | C1-S2-C4-C5 -78°; C8-C10-C11-C12 6° | 0.00 |
| 2 | C1-S2-C4-C5 -170°; C8-C10-C11-C12 -110° | 1.03 |
| 3 | C1-S2-C4-C5 41°; C8-C10-C11-C12 -155° | 5.42 |